Computed enthalpies of homolysis (gas phase, 298.15 K, ±1.9 kJ/mol)

C=CCCN=C=N:

| bond | radicals formed | enthalpy of homolysis (kJ/mol) |
| --- | --- | --- |
| C-C | [CH]=C + [CH2]CN=C=N | 426.6 |
| C-C | [CH2]C=C + [CH2]N=C=N | 288.0 |
| C-N | [CH2]CC=C + [N]=C=N | 316.5 |
| C-H | [CH]=CCCN=C=N + [H] | 466.9 |
| C-H | C=[C]CCN=C=N + [H] | 451.8 |
| C-H | C=C[CH]CN=C=N + [H] | 361.2 |
| C-H | C=CC[CH]N=C=N + [H] | 387.9 |
| N-H | C=CCCN=C=[N] + [H] | 373.5 |

C=CCN=C=N:

| bond | radicals formed | enthalpy of homolysis (kJ/mol) |
| --- | --- | --- |
| C-C | [CH]=C + [CH2]N=C=N | 389.2 |
| C-N | [CH2]C=C + [N]=C=N | 248.9 |
| C-H | [CH]=CCN=C=N + [H] | 466.2 |
| C-H | C=[C]CN=C=N + [H] | 456.5 |
| C-H | C=C[CH]N=C=N + [H] | 331.5 |
| N-H | C=CCN=C=[N] + [H] | 372.0 |

CC(=O)CCN=C=N:

| bond | radicals formed | enthalpy of homolysis (kJ/mol) |
| --- | --- | --- |
| C-C | [CH3] + N=C=NCC[C]=O | 357.3 |
| C-C | C[C]=O + [CH2]CN=C=N | 358.3 |
| C-C | [CH2]C(C)=O + [CH2]N=C=N | 328.0 |
| C-N | [CH2]CC(C)=O + [N]=C=N | 316.6 |
| C-H | [CH2]C(=O)CCN=C=N + [H] | 403.3 |
| C-H | CC(=O)[CH]CN=C=N + [H] | 397.4 |
| C-H | CC(=O)C[CH]N=C=N + [H] | 389.5 |
| N-H | CC(=O)CCN=C=[N] + [H] | 375.6 |

CC(C)(C)CN=C=N:

| bond | radicals formed | enthalpy of homolysis (kJ/mol) |
| --- | --- | --- |
| C-C | [CH3] + C[C](C)CN=C=N | 372.1 |
| C-C | C[C](C)C + [CH2]N=C=N | 339.4 |
| C-N | [CH2]C(C)(C)C + [N]=C=N | 319.0 |
| C-H | [CH2]C(C)(C)CN=C=N + [H] | 428.8 |
| C-H | CC(C)(C)[CH]N=C=N + [H] | 387.6 |
| N-H | CC(C)(C)CN=C=[N] + [H] | 369.2 |

CN=C=N:

| bond | radicals formed | enthalpy of homolysis (kJ/mol) |
| --- | --- | --- |
| C-N | [CH3] + [N]=C=N | 307.4 |
| C-H | [CH2]N=C=N + [H] | 390.3 |
| N-H | CN=C=[N] + [H] | 370.7 |

COC(=O)CN=C=N:

| bond | radicals formed | enthalpy of homolysis (kJ/mol) |
| --- | --- | --- |
| C-O | [CH3] + N=C=NCC([O])=O | 374.4 |
| C-O | C[O] + N=C=NC[C]=O | 418.9 |
| C-C | CO[C]=O + [CH2]N=C=N | 357.6 |
| C-N | [CH2]C(=O)OC + [N]=C=N | 291.5 |
| C-H | [CH2]OC(=O)CN=C=N + [H] | 417.9 |
| C-H | COC(=O)[CH]N=C=N + [H] | 356.2 |
| N-H | COC(=O)CN=C=[N] + [H] | 384.3 |